## Calculated torsional energies (isolated molecules, the rest relaxed at each angle, atoms numbered as in the SMILES, hydrogens last, ±0.4 kJ/mol)

### S[C@@H]1C=CCC1

| H7-S1-C2-C3 angle (degrees) | torsional energy (kJ/mol) |
| --- | --- |
| -165 | 2 |
| -150 | 4 |
| -135 | 6 |
| -120 | 8 |
| -105 | 8 |
| -90 | 7 |
| -75 | 5 |
| -60 | 3 |
| -45 | 3 |
| -30 | 4 |
| -15 | 5 |
| 0 | 5 |
| 15 | 3 |
| 30 | 1 |
| 45 | 0 |
| 60 | 0 |
| 75 | 3 |
| 90 | 6 |
| 105 | 10 |
| 120 | 12 |
| 135 | 10 |
| 150 | 7 |
| 165 | 4 |
| 180 | 2 |

### Cc1ccc(C2=CC(=O)OC2=O)cc1

| C4-C5-C6-C7 angle (degrees) | torsional energy (kJ/mol) |
| --- | --- |
| -165 | 0 |
| -150 | 1 |
| -135 | 4 |
| -120 | 10 |
| -105 | 16 |
| -90 | 18 |
| -75 | 15 |
| -60 | 10 |
| -45 | 4 |
| -30 | 1 |
| -15 | 0 |
| 0 | 0 |
| 15 | 0 |
| 30 | 1 |
| 45 | 4 |
| 60 | 10 |
| 75 | 15 |
| 90 | 18 |
| 105 | 16 |
| 120 | 10 |
| 135 | 4 |
| 150 | 1 |
| 165 | 0 |
| 180 | 0 |

### O=[N+]([O-])[C@@H]1CN1

| O1-N2-C4-C5 angle (degrees) | torsional energy (kJ/mol) |
| --- | --- |
| -165 | 1 |
| -150 | 0 |
| -135 | 1 |
| -120 | 3 |
| -105 | 7 |
| -90 | 10 |
| -75 | 13 |
| -60 | 13 |
| -45 | 12 |
| -30 | 10 |
| -15 | 6 |
| 0 | 3 |
| 15 | 1 |
| 30 | 0 |
| 45 | 1 |
| 60 | 4 |
| 75 | 7 |
| 90 | 10 |
| 105 | 12 |
| 120 | 13 |
| 135 | 12 |
| 150 | 10 |
| 165 | 6 |
| 180 | 3 |